Distorted molecules, calculated forces (eV/Å, ±0.009) and positions (Å). Atoms in the order of the SMILES, hydrogens last

C#CCN(C)C(=O)CC:

Energy above the relaxed shape: 0.489 eV

atom Fx Fy Fz x y z
C1 1.486 1.447 -4.882 -1.555 -2.635 2.048
C2 -0.732 -0.823 2.412 -1.198 -2.304 0.904
C3 -1.595 1.375 2.042 -0.778 -1.852 -0.461
N4 0.257 -1.893 -0.478 -0.558 -0.386 -0.445
C5 1.644 1.078 -0.772 -1.724 0.432 -0.163
C6 -1.205 1.824 0.231 0.761 -0.010 -0.398
O7 0.811 -0.663 -0.117 1.668 -0.798 -0.451
C8 0.930 -0.948 -0.982 0.982 1.508 -0.266
C9 -1.496 2.497 -2.599 2.484 1.836 -0.210
H10 -0.516 -0.551 1.730 -1.831 -2.961 2.974
H11 1.575 -0.538 -0.474 0.079 -2.367 -0.745
H12 -0.571 -0.064 -0.512 -1.565 -2.085 -1.146
H13 -0.348 0.018 0.768 -1.921 0.458 0.885
H14 -0.433 -0.124 -0.248 -2.564 0.046 -0.704
H15 -0.617 -0.614 0.274 -1.470 1.453 -0.518
H16 0.384 -0.132 -0.179 0.453 2.029 -1.072
H17 -0.449 0.383 1.374 0.471 1.835 0.595
H18 -0.318 0.432 0.753 2.972 1.496 -1.154
H19 0.978 -1.024 1.858 2.957 1.377 0.577
H20 0.217 -1.681 -0.199 2.561 2.979 -0.111

CC(C)c1cnco1:

Energy above the relaxed shape: 1.066 eV

atom Fx Fy Fz x y z
C1 0.270 -3.333 -3.485 0.310 0.891 1.729
C2 2.383 -0.721 -1.124 -0.407 -0.151 0.828
C3 -0.601 1.557 2.462 0.131 -1.609 1.024
C4 -1.304 -0.285 3.020 -0.271 0.174 -0.660
C5 -2.616 0.729 -2.184 -1.132 0.496 -1.609
N6 3.682 -0.226 0.345 -0.489 0.770 -2.801
C7 -5.464 -0.203 1.272 0.836 0.601 -2.491
O8 3.916 0.426 -1.628 0.922 0.206 -1.170
H9 -1.225 3.463 -0.460 -0.014 1.809 1.496
H10 -0.750 -0.744 3.840 0.243 0.632 2.690
H11 1.768 0.197 -0.459 1.324 0.804 1.496
H12 -2.231 0.110 0.355 -1.416 -0.170 1.046
H13 -0.014 0.234 -1.203 0.012 -1.911 2.109
H14 1.072 -0.133 -0.391 1.170 -1.629 0.826
H15 -0.536 -0.839 -0.661 -0.391 -2.277 0.399
H16 0.685 -0.181 0.585 -2.224 0.586 -1.648
H17 0.966 -0.050 -0.285 1.670 0.747 -3.109